Conformers, calculated (isolated molecules, atoms numbered as in the SMILES, hydrogens last, machine-learned potential, ±0.004 eV):

c1ccc2nc(/N=N/[C@H]3CC[C@H]4CNCC[C@H]4C3)ccc2c1

{"conformer": "1", "shape": "N5-C6-N7-N8 -166°; N7-N8-C9-C10 124°", "energy_above_the_lowest_ev": 0.000}
{"conformer": "2", "shape": "N5-C6-N7-N8 165°; N7-N8-C9-C10 120°", "energy_above_the_lowest_ev": 0.002}
{"conformer": "3", "shape": "N5-C6-N7-N8 -45°; N7-N8-C9-C10 119°", "energy_above_the_lowest_ev": 0.073}
{"conformer": "4", "shape": "N5-C6-N7-N8 49°; N7-N8-C9-C10 122°", "energy_above_the_lowest_ev": 0.076}
{"conformer": "5", "shape": "N5-C6-N7-N8 -165°; N7-N8-C9-C10 126°", "energy_above_the_lowest_ev": 0.081}

c1ccc2nc(/N=N\C3CCCCC3)ncc2c1

{"conformer": "1", "shape": "N5-C6-N7-N8 86°; N7-N8-C9-C10 135°; N8 on C9 equatorial", "energy_above_the_lowest_ev": 0.000}
{"conformer": "2", "shape": "N5-C6-N7-N8 -100°; N7-N8-C9-C10 133°; N8 on C9 equatorial", "energy_above_the_lowest_ev": 0.006}

c1ccc2nc(/N=N/c3nccc4cccnc34)ccc2c1

{"conformer": "1", "shape": "N5-C6-N7-N8 165°; N7-N8-C9-N10 59°", "energy_above_the_lowest_ev": 0.000}
{"conformer": "2", "shape": "N5-C6-N7-N8 171°; N7-N8-C9-N10 -64°", "energy_above_the_lowest_ev": 0.005}
{"conformer": "3", "shape": "N5-C6-N7-N8 160°; N7-N8-C9-N10 -73°", "energy_above_the_lowest_ev": 0.012}
{"conformer": "4", "shape": "N5-C6-N7-N8 -26°; N7-N8-C9-N10 70°", "energy_above_the_lowest_ev": 0.094}

c1ccc2nc(NCN3CCCC3)ccc2c1

{"conformer": "1", "shape": "N5-C6-N7-C8 -2°; C6-N7-C8-N9 -95°; N7-C8-N9-C10 -62°", "energy_above_the_lowest_ev": 0.000}
{"conformer": "2", "shape": "N5-C6-N7-C8 157°; C6-N7-C8-N9 83°; N7-C8-N9-C10 66°", "energy_above_the_lowest_ev": 0.020}
{"conformer": "3", "shape": "N5-C6-N7-C8 159°; C6-N7-C8-N9 -57°; N7-C8-N9-C10 180°", "energy_above_the_lowest_ev": 0.021}
{"conformer": "4", "shape": "N5-C6-N7-C8 -13°; C6-N7-C8-N9 180°; N7-C8-N9-C10 168°", "energy_above_the_lowest_ev": 0.026}

c1ccc2nc(NCc3cn[nH]c3)cnc2c1

{"conformer": "1", "shape": "N5-C6-N7-C8 -14°; C6-N7-C8-C9 -74°; N7-C8-C9-C10 -100°", "energy_above_the_lowest_ev": 0.000}
{"conformer": "2", "shape": "N5-C6-N7-C8 -15°; C6-N7-C8-C9 -77°; N7-C8-C9-C10 76°", "energy_above_the_lowest_ev": 0.038}
{"conformer": "3", "shape": "N5-C6-N7-C8 -15°; C6-N7-C8-C9 -75°; N7-C8-C9-C10 78°", "energy_above_the_lowest_ev": 0.039}
{"conformer": "4", "shape": "N5-C6-N7-C8 -11°; C6-N7-C8-C9 -174°; N7-C8-C9-C10 -69°", "energy_above_the_lowest_ev": 0.042}

c1ccc2nc(S[C@H]3CC[C@H]4CCO[C@H]4N3)nnc2c1

{"conformer": "1", "shape": "N5-C6-S7-C8 1°; C6-S7-C8-C9 173°; hydrogen bond N16-H···N5 2.29 Å", "energy_above_the_lowest_ev": 0.000}
{"conformer": "2", "shape": "N5-C6-S7-C8 -177°; C6-S7-C8-C9 165°", "energy_above_the_lowest_ev": 0.008}
{"conformer": "3", "shape": "N5-C6-S7-C8 -2°; C6-S7-C8-C9 79°", "energy_above_the_lowest_ev": 0.013}
{"conformer": "4", "shape": "N5-C6-S7-C8 178°; C6-S7-C8-C9 78°", "energy_above_the_lowest_ev": 0.040}
{"conformer": "5", "shape": "N5-C6-S7-C8 -179°; C6-S7-C8-C9 77°", "energy_above_the_lowest_ev": 0.042}